## Geometry (calculated, gas phase, Å, at the energy minimum)

### COC(=O)[C@@]1(OCc2cccnc2)[C@H](O)CC[C@@H]1OC, C14H19NO5

39
COC(=O)[C@@]1(OCc2cccnc2)[C@H](O)CC[C@@H]1OC C14H19NO5
H -1.0479 -0.2323 -4.0371
C 1.1763 -1.3996 1.8722
H 0.5149 0.5774 -4.1325
H 0.6010 3.6058 0.0065
H -0.3873 -1.9189 0.5139
C 1.2846 2.7862 -0.2275
C 0.5715 -1.3858 0.5041
H -4.3246 -0.0484 -0.2140
H -1.0439 2.2104 -0.7291
O -2.4283 -0.9916 -1.6933
H -2.0296 1.5104 -2.8317
C 0.2474 -0.5093 -2.3053
C -0.9435 1.5941 -2.8448
C -0.4227 1.6307 -1.4165
H 1.2326 -1.8669 -0.2182
H 1.3048 2.0778 0.5979
O -2.3171 -0.0160 0.3241
H -3.9320 -0.0881 1.5288
H 2.2794 3.1888 -0.3941
C -0.3122 0.3321 -3.4699
H 1.8981 0.4270 -2.0049
C -3.6638 -0.4568 0.5457
N 2.9536 -2.1321 3.3246
C 0.5602 -0.7411 2.9333
C 2.3453 -1.4991 4.3278
O 1.6563 -0.4799 -2.2282
H -0.0330 -1.5553 -2.3980
H 2.8327 -1.5584 5.2924
H -0.6807 2.5123 -3.3638
C -0.3782 0.1344 -1.0385
H -0.3612 -0.1986 2.7675
C 2.3688 -2.0681 2.1244
O 0.8940 2.1572 -1.4411
O 0.3580 -0.0261 0.1412
H 0.7150 -0.2925 5.0347
H 2.8807 -2.5774 1.3164
C -1.8122 -0.3704 -0.8643
H -3.7130 -1.5421 0.5141
C 1.1561 -0.7898 4.1831

Rotational constants (GHz): 0.531, 0.233, 0.203

### COC(=O)[C@@]1(Oc2c(OC(F)(F)F)ccnc2N)CC[C@H](N)NC1, C13H17F3N4O4

41
COC(=O)[C@@]1(Oc2c(OC(F)(F)F)ccnc2N)CC[C@H](N)NC1 C13H17F3N4O4
O 0.3379 0.7115 0.4405
C -1.1707 0.1154 2.1291
C -1.8329 -0.2152 -0.2472
F -2.3937 3.4798 -1.7900
H -2.7886 0.2848 -2.6291
N 2.8553 -0.4541 0.0664
H -0.4899 0.1271 4.1731
C -2.5353 -0.7482 -2.4079
H -2.1148 -1.2367 -3.2790
N 2.8831 0.2455 -2.1301
H 3.6771 -0.9686 -0.1954
H -2.0469 -0.4955 2.3539
H 0.3587 -1.9258 -0.1873
C -0.6680 -0.2752 0.7491
H 2.2080 -1.1737 3.9877
N 0.9006 -1.8291 1.8242
O -1.5096 -0.8005 -1.4073
H -0.4489 -2.2058 3.4143
C 2.3184 0.9325 -3.1215
H -1.5021 1.1510 2.0972
C 1.0965 1.5797 -3.0413
H 0.7573 0.5520 2.9959
H -0.9497 -2.3781 0.9080
C 2.2237 0.1613 -0.9695
H -3.4234 -1.2692 -2.0602
H 2.3027 -0.8043 0.8423
H 0.7099 2.1346 -3.8788
H 1.2775 -2.7692 1.8262
C -0.0943 -0.1047 3.1833
F -0.4514 4.0231 -2.5403
H 2.8829 0.9771 -4.0436
C -1.2997 3.0168 -2.3591
F -1.6286 2.5480 -3.5675
N 1.4695 -1.8611 4.0814
C 0.3945 -1.5446 3.1614
C -0.0992 -1.6938 0.7733
O -2.9083 0.2686 -0.0155
C 0.9483 0.7341 -0.7889
H 1.1388 -1.8222 5.0359
O -0.8047 2.0561 -1.5529
C 0.4199 1.4767 -1.8307

Rotational constants (GHz): 0.385, 0.186, 0.155

### COC(=O)[C@@]1(P(C)C)CN[C@@H]2CCOC[C@@H]21, C11H20NO3P

36
COC(=O)[C@@]1(P(C)C)CN[C@@H]2CCOC[C@@H]21 C11H20NO3P
H 4.2988 0.4126 0.4769
H -3.8295 0.4439 1.2995
H 3.1750 1.4371 -0.4474
C 3.2858 0.8140 0.4393
C 0.4939 0.2502 0.1489
C -0.6634 -1.7030 1.3445
H 3.4584 -1.8818 -1.0801
H -2.4713 -0.8370 2.9146
N -1.2717 1.2238 1.4541
H -0.1144 0.2489 -4.2032
P 2.1290 -0.6094 0.4672
H -3.6261 -0.8295 0.0946
C 2.5134 -1.3467 -1.1707
H 2.6039 -0.6059 -1.9652
C 0.5518 1.0172 -1.1536
C 0.1945 1.2226 1.3046
O 0.1430 0.2879 -2.2064
H -2.0547 0.8476 -0.4959
H -1.6415 2.1575 1.3572
C 0.2488 0.9571 -3.4673
H 0.0233 -2.5112 1.1023
H 0.6615 0.8621 2.2253
H 0.5917 2.2112 1.0836
O -1.9247 -2.3020 1.5694
C -2.8616 -1.3385 2.0230
H -0.3108 -1.2284 2.2672
H 1.7420 -2.0654 -1.4442
H -0.3566 1.8597 -3.4675
H 3.1377 1.4290 1.3258
C -0.7300 -0.6880 0.2025
H 1.2832 1.2254 -3.6682
H -0.8834 -1.2196 -0.7338
C -1.8549 0.3231 0.4479
C -3.1442 -0.3236 0.9339
O 0.9640 2.1472 -1.2712
H -3.7608 -1.8882 2.2924

Rotational constants (GHz): 0.715, 0.386, 0.337

### COC(=O)[C@@]1(P(C)C)CN[C@H]2CCOC[C@@H]21, C11H20NO3P

36
COC(=O)[C@@]1(P(C)C)CN[C@H]2CCOC[C@@H]21 C11H20NO3P
O -1.4272 -1.4783 1.2491
H 1.9691 0.7868 -1.2565
H 4.2155 -0.1418 -0.8619
C 0.6548 -1.6001 -1.3919
C -1.1078 -0.3135 1.2720
H -0.1699 -2.2920 -1.2381
H -2.7273 1.9780 0.4843
H 2.3986 0.4519 1.5937
H -1.4656 3.1571 0.0839
N 2.1587 1.0199 0.7868
C -2.4338 -0.1419 -1.4597
O 1.8115 -2.4038 -1.5851
H 0.4642 -0.9991 -2.2911
H -3.1008 0.2966 -2.2025
O -1.6171 0.5584 2.1639
H 0.5025 1.6661 1.9445
H -2.7403 2.8174 -1.0808
C 2.1265 0.1444 -0.3807
H -2.8706 0.7960 3.7237
C 2.9834 -1.6393 -1.8127
C 0.7600 1.4505 0.9117
C -0.1578 0.3237 0.2997
H 0.6434 2.3716 0.3384
H -2.0273 -1.0617 -1.8739
H 1.0813 -1.3870 0.6549
C -2.1038 2.3714 -0.3163
H 2.8527 -1.0275 -2.7149
H -3.0110 -0.3866 -0.5680
C -2.5656 -0.0145 3.0719
H -3.4181 -0.4134 2.5276
H 3.5386 -1.3459 0.2473
P -1.0969 1.0771 -1.1444
C 3.3277 -0.7328 -0.6330
C 0.8816 -0.7113 -0.1839
H -2.1051 -0.8164 3.6422
H 3.7757 -2.3601 -2.0004

Rotational constants (GHz): 0.740, 0.354, 0.341